Calculated conformers of CO[C@H]1CS[C@H](NN)c2c(C(N)=O)ccnc21 (gas phase, atoms numbered as in the SMILES, hydrogens last, from a machine-learned potential, ±0.1 kcal/mol)

| conformer | shape | energy above the lowest (kcal/mol) |
| --- | --- | --- |
| 1 | C1-O2-C3-C4 165°; S5-C6-N7-N8 58°; C6-N7-N8-H26 172°; C9-C10-C11-N12 -46°; C10-C11-N12-H28 3° | 0.00 |
| 2 | C1-O2-C3-C4 161°; S5-C6-N7-N8 46°; C6-N7-N8-H26 80°; C9-C10-C11-N12 -40°; C10-C11-N12-H28 -174° | 0.54 |
| 3 | C1-O2-C3-C4 159°; S5-C6-N7-N8 66°; C6-N7-N8-H26 39°; C9-C10-C11-N12 140°; C10-C11-N12-H28 -15° | 2.13 |
| 4 | C1-O2-C3-C4 157°; S5-C6-N7-N8 -65°; C6-N7-N8-H26 83°; C9-C10-C11-N12 -45°; C10-C11-N12-H28 5° | 2.40 |
| 5 | C1-O2-C3-C4 160°; S5-C6-N7-N8 161°; C6-N7-N8-H26 -33°; C9-C10-C11-N12 -140°; C10-C11-N12-H28 11° | 3.89 |